# Addition of methanol to the carbonyl group with CO by substituent, calculated (isolated molecules, 298.15 K, ±1.8 kJ/mol)

{"substituent": "fluoro", "molecule": "O=CC(F)CO", "product": "COC(O)C(F)CO", "reaction_enthalpy_kj_per_mol": -60.4}
{"substituent": "dimethylamino", "molecule": "CN(C)C(C=O)CO", "product": "COC(O)C(CO)N(C)C", "reaction_enthalpy_kj_per_mol": -56.6}
{"substituent": "chloro", "molecule": "O=CC(Cl)CO", "product": "COC(O)C(Cl)CO", "reaction_enthalpy_kj_per_mol": -55.9}
{"substituent": "H", "molecule": "O=CCCO", "product": "COC(O)CCO", "reaction_enthalpy_kj_per_mol": -50.7}
{"substituent": "2-hydroxyethyl", "molecule": "O=CC(CO)CCO", "product": "COC(O)C(CO)CCO", "reaction_enthalpy_kj_per_mol": -44.2}